## Isomers (calculated, isolated molecules, 298.15 K)

### C12H23BrN2O2S (±0.3 kcal/mol)

isomer: ΔH relative to the lowest isomer listed (kcal/mol)
C[C@H]([C@H](O)C[C@H]1NCC[C@H](Br)S1)N1CCCOC1: 5.2
C[C@H]([C@H](O)C[C@@H]1NCC[C@H](Br)S1)N1CCCOC1: 3.2
C[C@H]([C@@H](O)C[C@H]1NCC[C@H](Br)S1)N1CCCOC1: 2.8
C[C@H]([C@H](O)C[C@H]1NCC[C@@H](Br)S1)N1CCCOC1: 0.0

### C7H14O (±0.18 kcal/mol)

CC/C=C\CCCO: 1.0
CC/C=C/CCCO: 0.0

### C7H12O2 (±0.4 kcal/mol)

C[C@H](CC1CC1)C(=O)O: 8.6
C[C@H](C(=O)O)C1CCC1: 6.4
C=C(C)[C@H](CC)C(=O)O: 0.5
C=C(C)CCCC(=O)O: 0.0

### C5H2F3NOS (±0.5 kcal/mol)

O=Cc1csc(C(F)(F)F)n1: 3.1
O=Cc1nc(C(F)(F)F)cs1: 0.0

### C9H13ClO (±0.2 kcal/mol)

ClC[C@H]1CCC=C[C@H]1[C@H]1CO1: 1.3
ClC[C@H]1CCC=C[C@H]1[C@@H]1CO1: 0.6
ClC[C@H]1CCC=C[C@@H]1[C@@H]1CO1: 0.2
ClC[C@H]1CCC=C[C@@H]1[C@H]1CO1: 0.0

### C5H11FN2 (±0.18 kcal/mol)

CN(/C=C\F)CCN: 0.8
CN(/C=C/F)CCN: 0.0